## Computed isomers (isolated molecules, 298.15 K, machine-learned potential, ±0.3 kcal/mol)

### C14H18N2O2

isomer: enthalpy above the lowest of these (kcal/mol)
O=C(N[C@@]12CCNC[C@@H]1COC2)c1ccccc1: 0.0
O=C(N[C@@]12CCNC[C@H]1COC2)c1ccccc1: 3.2

### C13H22N4O2

N#CCO[C@@]12CC[C@@H]3CNCCC[C@]31[C@@H](N)NCO2: 0.0
N#CCO[C@@]12CC[C@@H]3CNCCC[C@]31[C@H](N)NCO2: 0.4
N#CCO[C@@]12CC[C@@H]3CNCCC[C@@]31[C@H](N)NCO2: 1.6
N#CCO[C@@]12CC[C@@H]3CNCCC[C@@]31[C@@H](N)NCO2: 3.5

### C7H11NSSi

C=C[C@@H](CC#N)S/C=C/[SiH3]: 0.0
C=C[C@@H](CC#N)S/C=C\[SiH3]: 1.2

### C15H26Cl2N2O3

O[C@@H]1C[C@@H](OC[C@@H]2CC[C@H](Cl)[C@H]3COCN[C@H]23)CC[C@@H](Cl)N1: 0.0
O[C@@H]1C[C@@H](OC[C@@H]2CC[C@@H](Cl)[C@@H]3COCN[C@H]23)CC[C@@H](Cl)N1: 1.6
O[C@@H]1C[C@@H](OC[C@@H]2CC[C@@H](Cl)[C@@H]3COCN[C@@H]23)CC[C@H](Cl)N1: 2.1
O[C@@H]1C[C@@H](OC[C@@H]2CC[C@@H](Cl)[C@H]3COCN[C@@H]23)CC[C@@H](Cl)N1: 7.9